Enthalpies of isomers, calculated (isolated molecules, 298.15 K)

C13H16FN (±1 kJ/mol):

isomer: relative enthalpy (kJ/mol)
C=CC/C=C/N(C)Cc1ccc(F)cc1: 0
C=CC/C=C\N(C)Cc1ccc(F)cc1: 14

C10H18O3 (±2 kJ/mol):

COC(=O)[C@@H]1CO[C@@H](C(C)(C)C)C1: 0
C[C@@H](CC1CCC1)OC(=O)CCO: 49
O=C(CC1CCC1)C[C@@H](O)CCO: 99

C12H17FOSi (±1 kJ/mol):

C[Si](C)(C)/C=C/[C@@H](O)c1ccc(F)cc1: 0
C[Si](C)(C)/C=C\[C@@H](O)c1ccc(F)cc1: 6

C14H13N5O4S (±4 kJ/mol):

Cc1cncc(NC(=O)CNS(=O)(=O)c2cccc3conc23)n1: 0
C#CN(C(=O)CCSc1ccc(OC)nc1)c1nc[nH]c1[N+](=O)[O-]: 338

C8H9BrO (±0.8 kJ/mol):

C#C[C@@H]1O[C@H](C=C)C[C@H]1Br: 0
C#C[C@@H]1O[C@@H](C=C)C[C@H]1Br: 2
C#C[C@@H]1O[C@H](C=C)C[C@@H]1Br: 6
C#C[C@@H]1O[C@@H](C=C)C[C@@H]1Br: 7

C10H16BrFS2 (±1 kJ/mol):

CC[C@@H]1CS[C@H]2CCS[C@@]2(C)[C@@]1(F)Br: 0
CC[C@@H]1CS[C@@H]2CCS[C@]2(C)[C@@]1(F)Br: 0
CC[C@@H]1CS[C@@H]2CCS[C@]2(C)[C@]1(F)Br: 3
CC[C@@H]1CS[C@@H]2CCS[C@@]2(C)[C@]1(F)Br: 11